Computed electron affinities of radicals (gas phase, 298.15 K, machine-learned potential, ±2 kJ/mol)

{"radical": "O=C1OC[C]1Oc1ccccc1", "anion": "O=C1OC[C-]1Oc1ccccc1", "electron_affinity_kj_per_mol": 184.1}